A relaxed molecule, calculated positions (Å). Atoms in the order of the SMILES, hydrogens last

## CC(=O)C1=C[C@@H]([S@](C)=O)C1

{"atoms": ["C", "C", "O", "C", "C", "C", "S", "C", "O", "C", "H", "H", "H", "H", "H", "H", "H", "H", "H", "H"],
 "positions": [[0.099, -3.345, 0.908], [0.598, -2.384, -0.136], [1.448, -2.68, -0.952], [0.011, -1.032, -0.142], [-0.964, -0.427, 0.56], [-0.809, 0.877, -0.181], [-0.264, 2.247, 0.875], [0.049, 3.392, -0.474], [1.056, 1.867, 1.428], [0.334, 0.18, -0.987], [0.312, -2.953, 1.903], [0.587, -4.306, 0.78], [-0.981, -3.463, 0.826], [-1.618, -0.734, 1.363], [-1.674, 1.224, -0.748], [0.755, 2.941, -1.167], [0.479, 4.286, -0.03], [-0.89, 3.635, -0.969], [1.321, 0.599, -0.804], [0.149, 0.079, -2.055]]}